## Conformers (computed, gas phase, atoms numbered as in the SMILES, hydrogens last, ±0.1 kcal/mol)

### C[Si](C)(C)/C(O)=C/C(=O)C[N+](=O)[O-]

conformer	shape	relative energy (kcal/mol)
1	C1-Si2-C5-O6 -61°; Si2-C5-O6-H23 180°; C5-C7-C8-O9 0°; C7-C8-C10-N11 3°; C8-C10-N11-O12 88°; hydrogen bond O6-H···O9 1.69 Å	0.00
2	C1-Si2-C5-O6 61°; Si2-C5-O6-H23 180°; C5-C7-C8-O9 1°; C7-C8-C10-N11 10°; C8-C10-N11-O12 -91°; hydrogen bond O6-H···O9 1.69 Å	0.02
3	C1-Si2-C5-O6 180°; Si2-C5-O6-H23 179°; C5-C7-C8-O9 0°; C7-C8-C10-N11 -101°; C8-C10-N11-O12 -138°; hydrogen bond O6-H···O9 1.69 Å	2.12

### C#C[C@]1(CNC(C)=O)CC[C@]2(F)CC[C@H](Cl)C[C@H]2C[C@H]1Cl

conformer	shape	relative energy (kcal/mol)
1	C2-C3-C4-N5 65°; C3-C4-N5-C6 -110°; C4-N5-C6-C7 180°; C10 on C11 equatorial; F12 on C11 axial; Cl16 on C15 axial; C19 on C18 equatorial	0.00
2	C2-C3-C4-N5 57°; C3-C4-N5-C6 135°; C4-N5-C6-C7 177°; C10 on C11 equatorial; F12 on C11 axial; Cl16 on C15 axial; C19 on C18 equatorial	4.24
3	C2-C3-C4-N5 171°; C3-C4-N5-C6 105°; C4-N5-C6-C7 174°	4.74
4	C2-C3-C4-N5 -64°; C3-C4-N5-C6 -104°; C4-N5-C6-C7 -178°	5.18
5	C2-C3-C4-N5 57°; C3-C4-N5-C6 134°; C4-N5-C6-C7 -5°; C10 on C11 equatorial; F12 on C11 axial; Cl16 on C15 axial; C19 on C18 equatorial	5.19

### C#C[C@]1(CNC(C)=O)CC[C@]2(F)CC[C@H](Cl)C[C@@H]2C[C@@H]1Cl

conformer	shape	relative energy (kcal/mol)
1	C2-C3-C4-N5 -60°; C3-C4-N5-C6 -103°; C4-N5-C6-C7 -179°; C10 on C11 axial; F12 on C11 equatorial; Cl16 on C15 equatorial; C19 on C18 equatorial	0.00
2	C2-C3-C4-N5 170°; C3-C4-N5-C6 104°; C4-N5-C6-C7 175°	0.76
3	C2-C3-C4-N5 -60°; C3-C4-N5-C6 -103°; C4-N5-C6-C7 179°	2.00
4	C2-C3-C4-N5 -60°; C3-C4-N5-C6 -105°; C4-N5-C6-C7 -177°	2.01
5	C2-C3-C4-N5 172°; C3-C4-N5-C6 -136°; C4-N5-C6-C7 -180°; C10 on C11 axial; F12 on C11 equatorial; Cl16 on C15 equatorial; C19 on C18 equatorial	2.46

### C#C[C@]1(CNC(C)=O)CC[C@]2(F)CC[C@@H](Cl)C[C@H]2C[C@H]1Cl

conformer	shape	relative energy (kcal/mol)
1	C2-C3-C4-N5 65°; C3-C4-N5-C6 -111°; C4-N5-C6-C7 -177°; C10 on C11 equatorial; F12 on C11 axial; Cl16 on C15 equatorial; C19 on C18 equatorial	0.00
2	C2-C3-C4-N5 -52°; C3-C4-N5-C6 -107°; C4-N5-C6-C7 177°; C10 on C11 equatorial; F12 on C11 axial; Cl16 on C15 equatorial; C19 on C18 equatorial	0.32
3	C2-C3-C4-N5 33°; C3-C4-N5-C6 -99°; C4-N5-C6-C7 172°; C10 on C11 equatorial; F12 on C11 axial; Cl16 on C15 equatorial; C19 on C18 equatorial	0.77
4	C2-C3-C4-N5 32°; C3-C4-N5-C6 -95°; C4-N5-C6-C7 169°; C10 on C11 equatorial; F12 on C11 axial; Cl16 on C15 equatorial; C19 on C18 equatorial	0.78

### C[Si](C)(C)c1nc(/C=N/O)c2c(n1)SC[C@H]2CCO

conformer	shape	relative energy (kcal/mol)
1	C1-Si2-C5-N6 -2°; N6-C7-C8-N9 -173°; C8-N9-O10-H30 -179°; C15-C16-C17-C18 -87°; C16-C17-C18-O19 -64°; hydrogen bond O19-H···N9 2.01 Å	0.00
2	C1-Si2-C5-N6 -77°; N6-C7-C8-N9 -175°; C8-N9-O10-H30 180°; C15-C16-C17-C18 -84°; C16-C17-C18-O19 62°	1.46
3	C1-Si2-C5-N6 -113°; N6-C7-C8-N9 -175°; C8-N9-O10-H30 -180°; C15-C16-C17-C18 -70°; C16-C17-C18-O19 72°	1.75
4	C1-Si2-C5-N6 20°; N6-C7-C8-N9 -175°; C8-N9-O10-H30 -178°; C15-C16-C17-C18 -76°; C16-C17-C18-O19 -178°	2.31
5	C1-Si2-C5-N6 -176°; N6-C7-C8-N9 -176°; C8-N9-O10-H30 -179°; C15-C16-C17-C18 -77°; C16-C17-C18-O19 179°	2.53

### O=C(O)[C@]12CCC[C@H]1[C@H](/C=N\O)CCO2

conformer	shape	relative energy (kcal/mol)
1	O1-C2-O3-H16 179°; O1-C2-C4-C5 84°; C8-C9-C10-N11 163°; C10-N11-O12-H26 -177°; C2 on C4 axial; C5 on C4 equatorial; C7 on C8 axial; C10 on C9 axial; hydrogen bond O3-H···O15 1.98 Å	0.00
2	O1-C2-O3-H16 -175°; O1-C2-C4-C5 40°; C8-C9-C10-N11 107°; C10-N11-O12-H26 179°; C2 on C4 equatorial; C5 on C4 axial; C7 on C8 equatorial; C10 on C9 equatorial; hydrogen bond O3-H···O15 1.85 Å	0.57
3	O1-C2-O3-H16 -1°; O1-C2-C4-C5 -118°; C8-C9-C10-N11 75°; C10-N11-O12-H26 179°; C2 on C4 axial; C5 on C4 equatorial; C7 on C8 axial; C10 on C9 axial	0.98
4	O1-C2-O3-H16 2°; O1-C2-C4-C5 -111°; C8-C9-C10-N11 160°; C10-N11-O12-H26 -179°; C2 on C4 axial; C5 on C4 equatorial; C7 on C8 axial; C10 on C9 axial	1.59